Reaction energies (calculated, gas phase, 298.15 K, ±1.7 to 4 kJ/mol)

reaction,type,heat of reaction (kJ/mol)
CCCSSCCC#N + O ⇌ CCCSSCCC(N)=O,addition of water to the C≡N bond,-75.0
CCCSSCCC#N + ClCl ⇌ CCC(Cl)SSCCC#N + Cl,chlorination of a saturated carbon,-120.9
CCCSSCCC#N + ClCl ⇌ CC(Cl)CSSCCC#N + Cl,chlorination of a saturated carbon,-127.6
CCCSSCCC#N + [H][H] ⇌ CCCS + N#CCCS,cleavage of the disulfide with hydrogen,-15.6
CCCSSCS(C)(=O)=O + ClCl ⇌ CS(=O)(=O)CSSCCCCl + Cl,chlorination of a saturated carbon,-121.6
CCCSSCS(C)(=O)=O + [H][H] ⇌ CCCS + CS(=O)(=O)CS,cleavage of the disulfide with hydrogen,-17.7
CCCSSCS(C)(=O)=O + ClCl ⇌ CCCSSC(Cl)S(C)(=O)=O + Cl,chlorination of a saturated carbon,-94.5
CCCSSCS(C)(=O)=O + C ⇌ CCC + CSSCS(C)(=O)=O,exchange of groups with methane,18.4
CCSSC + C ⇌ CC + CSSC,exchange of groups with methane,16.5
CCSSC + ClCl ⇌ CSSC(C)Cl + Cl,chlorination of a saturated carbon,-123.7
CCSSC + ClCl ⇌ CSSCCCl + Cl,chlorination of a saturated carbon,-119.2
CCSSC + [H][H] ⇌ CCS + CS,cleavage of the disulfide with hydrogen,-17.9
CCSSCC(=O)O + CO ⇌ CCSSCC(=O)OC + O,esterification with methanol,-22.7
CCSSCC(=O)O ⇌ CCSSC + O=C=O,loss of carbon dioxide,-35.0
CCSSCC(=O)O + ClCl ⇌ CCSSC(Cl)C(=O)O + Cl,chlorination of a saturated carbon,-101.6
CCSSCC(=O)O + C ⇌ CC(=O)O + CCSSC,exchange of groups with methane,3.0
CCSSC[SiH3] + [H][H] ⇌ CCS + [SiH3]CS,cleavage of the disulfide with hydrogen,-17.2
CCSSC[SiH3] + ClCl ⇌ CCSSC([SiH3])Cl + Cl,chlorination of a saturated carbon,-114.7
CCSSC[SiH3] + C ⇌ CC + CSSC[SiH3],exchange of groups with methane,16.6
CCSSC[SiH3] + ClCl ⇌ CC(Cl)SSC[SiH3] + Cl,chlorination of a saturated carbon,-123.9
CN(C)CSSCC1CC1 + [H][H] ⇌ CC(C)CSSCN(C)C,opening of the three-membered ring with hydrogen,-161.3
CN(C)CSSCC1CC1 + ClCl ⇌ CN(C)CSSC(Cl)C1CC1 + Cl,chlorination of a saturated carbon,-123.5
CN(C)CSSCC1CC1 + C ⇌ CC1CC1 + CSSCN(C)C,exchange of groups with methane,16.8
CN(C)CSSCC1CC1 + ClCl ⇌ CN(C)CSSCC1CC1Cl + Cl,chlorination of a saturated carbon,-114.3
CN(C)CSSCc1cccs1 + ClCl ⇌ CN(C)CSSCc1sccc1Cl + Cl,chlorination of the aromatic ring,-121.5
CN(C)CSSCc1cccs1 + ClCl ⇌ CN(C)CSSCc1ccc(Cl)s1 + Cl,chlorination of the aromatic ring,-102.4
CN(C)CSSCc1cccs1 + O[N+](=O)[O-] ⇌ CN(C)CSSCc1ccc([N+](=O)[O-])s1 + O,nitration of the aromatic ring with nitric acid,-110.5
CN(C)CSSCc1cccs1 + C ⇌ CSSCN(C)C + Cc1cccs1,exchange of groups with methane,20.5
COC(=O)CSSC + C ⇌ COC(C)=O + CSSC,exchange of groups with methane,5.9
COC(=O)CSSC + ClCl ⇌ COC(=O)CSSCCl + Cl,chlorination of a saturated carbon,-111.0
COC(=O)CSSC + [H][H] ⇌ COC(=O)CS + CS,cleavage of the disulfide with hydrogen,-17.2
COC(=O)CSSC + ClCl ⇌ CSSCC(=O)OCCl + Cl,chlorination of a saturated carbon,-115.2
COC(=O)CSSCCN + [H][H] ⇌ COC(=O)CS + NCCS,cleavage of the disulfide with hydrogen,-15.9
COC(=O)CSSCCN + ClCl ⇌ COC(=O)CSSC(Cl)CN + Cl,chlorination of a saturated carbon,-123.5
COC(=O)CSSCCN + C ⇌ CCSSCCN + COC=O,exchange of groups with methane,31.5
COC(=O)CSSCCN + C ⇌ CCSSCC(=O)OC + CN,exchange of groups with methane,22.3
COC(=O)CSSCF + C ⇌ CCSSCF + COC=O,exchange of groups with methane,26.7
COC(=O)CSSCF + ClCl ⇌ O=C(CSSCF)OCCl + Cl,chlorination of a saturated carbon,-113.8
COC(=O)CSSCF + O ⇌ CO + O=C(O)CSSCF,hydrolysis of the C(=O)-O bond,24.8
COC(=O)CSSCF + ClCl ⇌ COC(=O)CSSC(F)Cl + Cl,chlorination of a saturated carbon,-117.7
COC(=O)CSSCc1ccc(F)cc1 + [H][H] ⇌ COC(=O)CS + Fc1ccc(CS)cc1,cleavage of the disulfide with hydrogen,-9.3
COC(=O)CSSCc1ccc(F)cc1 + ClCl ⇌ O=C(CSSCc1ccc(F)cc1)OCCl + Cl,chlorination of a saturated carbon,-118.1
COC(=O)CSSCc1ccc(F)cc1 + ClCl ⇌ COC(=O)CSSCc1ccc(F)c(Cl)c1 + Cl,chlorination of the aromatic ring,-108.6
COC(=O)CSSCc1ccc(F)cc1 + O ⇌ CO + O=C(O)CSSCc1ccc(F)cc1,hydrolysis of the C(=O)-O bond,22.1
COCCSSC + C ⇌ CCOC + CSSC,exchange of groups with methane,14.1
COCCSSC + [H][H] ⇌ COCCS + CS,cleavage of the disulfide with hydrogen,-21.3
COCCSSC + ClCl ⇌ CSSCCOCCl + Cl,chlorination of a saturated carbon,-134.8
COCCSSC + C ⇌ CCSSC + COC,exchange of groups with methane,21.9